**Conformers of CC(=O)CCOC(=O)/C=C/C=O, computed (gas phase, atoms numbered as in the SMILES, hydrogens last, from a machine-learned potential, ±0.4 kJ/mol)**

conformer: shape, ΔE (kJ/mol)
- 1: C1-C2-C4-C5 175°; C2-C4-C5-O6 175°; C4-C5-O6-C7 78°; C5-O6-C7-O8 -1°; O6-C7-C9-C10 -179°, 0.00
- 2: C1-C2-C4-C5 -163°; C2-C4-C5-O6 69°; C4-C5-O6-C7 -176°; C5-O6-C7-O8 -3°; O6-C7-C9-C10 179°, 1.27
- 3: C1-C2-C4-C5 176°; C2-C4-C5-O6 175°; C4-C5-O6-C7 80°; C5-O6-C7-O8 -1°; O6-C7-C9-C10 2°, 1.42
- 4: C1-C2-C4-C5 -165°; C2-C4-C5-O6 68°; C4-C5-O6-C7 80°; C5-O6-C7-O8 0°; O6-C7-C9-C10 4°, 1.92
- 5: C1-C2-C4-C5 -165°; C2-C4-C5-O6 70°; C4-C5-O6-C7 -175°; C5-O6-C7-O8 -3°; O6-C7-C9-C10 -3°, 2.11